## Reaction enthalpies from bond strengths, calculated (gas phase, 298.15 K, bond dissociation enthalpies in kcal/mol, ±0.5 kcal/mol)

CCCC(Cl)Cl + hydrogen chloride, Cl -> CC(Cl)CC(Cl)Cl + hydrogen, [H][H]
Broken: C-H in CCCC(Cl)Cl 99.0, Cl-H in hydrogen chloride, Cl 103.0
Formed: C-Cl in CC(Cl)CC(Cl)Cl 85.4, H-H in hydrogen, [H][H] 104.1
ΔH = 202.0 - 189.5 = 12.5 kcal/mol

Oc1cncc(Cl)c1 + hydrogen bromide, Br -> Oc1cncc(Cl)c1Br + hydrogen, [H][H]
Broken: C-H in Oc1cncc(Cl)c1 115.1, Br-H in hydrogen bromide, Br 87.2
Formed: C-Br in Oc1cncc(Cl)c1Br 83.8, H-H in hydrogen, [H][H] 104.1
ΔH = 202.3 - 187.9 = 14.4 kcal/mol